Distorted molecules: calculated positions (Å), displacements from the relaxed shape (Å), forces (meV/Å, ±9) and work on the way back, half of force times distance (meV); atoms in the order of the SMILES, hydrogens last

CC(=O)Cc1ccc(C2CC2)o1:

atom x y z dx dy dz Fx Fy Fz work
C1 -0.427 -1.657 2.244 -0.119 0.087 0.121 6246 -2323 -2597 630
C2 -1.819 -1.484 1.956 -0.040 -0.025 -0.020 3021 1943 -516 80
O3 -2.539 -1.788 2.811 0.043 -0.041 -0.022 -4871 -1635 3145 106
C4 -2.190 -0.756 0.741 0.045 0.037 0.060 -4761 -3401 -1928 228
C5 -1.454 0.317 0.267 -0.076 -0.025 0.009 2414 5702 378 161
C6 -1.310 1.667 0.521 0.110 -0.010 0.034 -2747 1700 458 152
C7 -0.204 2.250 -0.149 0.051 0.015 -0.011 187 -65 -113 -5
C8 0.340 1.084 -0.723 -0.074 -0.113 -0.022 5051 10315 -1112 757
C9 1.620 1.245 -1.538 -0.034 0.139 -0.065 -1941 -10184 66 677
C10 1.755 0.049 -2.662 -0.034 -0.030 -0.093 4891 4459 4954 380
C11 2.681 -0.035 -1.374 0.114 0.047 -0.076 -11663 -3115 1168 782
O12 -0.344 0.132 -0.435 -0.085 0.101 0.034 -414 -9811 -1636 506
H13 0.244 -0.701 2.164 0.003 0.103 -0.016 -1376 -1716 135 92
H14 0.019 -2.409 1.207 -0.045 -0.135 -0.039 -992 2219 2880 184
H15 -0.138 -2.297 3.156 0.002 0.030 0.134 -909 1302 -1345 71
H16 -3.320 -0.579 0.814 -0.060 -0.119 -0.015 1552 328 84 67
H17 -2.205 -1.530 -0.088 0.028 0.026 0.012 229 460 690 -13
H18 -2.130 2.247 0.887 0.056 0.048 -0.146 -142 244 780 55
H19 0.127 3.364 -0.234 0.084 0.096 -0.067 -731 -2551 227 161
H20 2.193 2.029 -1.671 0.068 -0.034 -0.031 1582 4385 -438 14
H21 2.278 0.368 -3.483 -0.043 -0.005 -0.022 775 406 -2178 -6
H22 0.961 -0.518 -2.712 0.014 0.060 0.011 -3673 -2919 -376 115
H23 2.157 -0.988 -0.512 -0.084 -0.142 0.097 2118 3196 -2650 444
H24 3.618 0.151 -1.356 -0.012 0.050 -0.036 6155 1064 -79 9

Sum of the work: 5646 meV. Energy above the relaxed shape: 5951 meV

FCC1=C[C@@H]1[C@H]1CO1:

atom x y z dx dy dz Fx Fy Fz work
F1 -3.168 1.638 0.299 -0.091 -0.136 0.075 1350 -1823 792 -92
C2 -2.121 0.658 0.883 0.096 -0.149 0.177 -2054 1299 -4855 625
C3 -0.905 0.954 0.187 -0.037 -0.022 0.034 2733 481 1203 35
C4 -0.084 1.651 -0.514 -0.084 0.072 0.078 1763 -3172 989 150
C5 0.626 0.346 0.170 0.109 -0.045 -0.005 -5551 2363 -2522 349
C6 0.668 -1.001 -0.355 -0.115 -0.099 0.158 2204 6460 -3631 733
C7 1.961 -1.694 -0.290 -0.073 -0.064 0.026 6907 2785 -550 348
O8 0.889 -1.947 0.438 0.056 0.113 0.106 -2626 -8177 5671 235
H9 -2.200 0.951 1.870 -0.008 0.070 0.076 203 -526 2086 -60
H10 -2.317 -0.337 0.417 0.297 -0.165 -0.016 -974 400 1555 190
H11 0.328 2.321 -1.192 0.084 -0.049 0.082 -178 1219 -919 75
H12 1.163 0.437 1.012 0.026 -0.110 -0.045 1767 914 3053 96
H13 0.407 -1.126 -1.323 0.169 -0.070 0.117 -2489 -808 -2823 347
H14 2.385 -2.215 -1.268 -0.015 0.080 -0.181 -1232 278 2541 210
H15 2.793 -1.118 0.455 0.011 0.094 0.108 -1826 -1695 -2589 230

Sum of the work: 3471 meV. Energy above the relaxed shape: 3628 meV

N#Cc1ccc(/C=C\[C@@H](O)C2CC2)cc1:

atom x y z dx dy dz Fx Fy Fz work
N1 -4.915 -3.490 -0.467 0.055 -0.037 0.052 -8520 -4216 1665 113
C2 -3.952 -3.018 -0.665 -0.022 -0.053 0.004 9147 4625 -1747 227
C3 -2.656 -2.360 -0.861 -0.012 -0.003 -0.010 -887 -1137 1914 3
C4 -2.358 -1.857 -2.101 -0.075 -0.004 0.001 4682 1454 2771 177
C5 -1.092 -1.221 -2.282 -0.055 0.050 -0.013 -204 -1403 1453 39
C6 -0.149 -1.214 -1.231 -0.009 -0.051 -0.031 -398 589 202 16
C7 1.180 -0.544 -1.492 0.010 -0.009 -0.066 -1003 -154 2345 82
C8 1.846 0.176 -0.562 -0.005 -0.054 0.002 50 101 127 3
C9 1.365 0.585 0.854 -0.014 -0.087 0.065 -578 2973 -2974 222
O10 1.941 -0.193 1.776 0.034 0.053 0.025 489 -2364 2263 26
C11 1.815 2.001 1.091 -0.004 -0.074 0.004 1108 1181 406 45
C12 0.931 3.135 0.703 -0.007 -0.078 0.034 897 3047 -2331 162
C13 1.073 2.832 2.142 0.013 -0.026 0.018 -2139 -1708 794 -15
C14 -0.511 -1.718 0.059 -0.004 -0.025 0.016 -2039 -459 -1907 5
C15 -1.791 -2.325 0.278 -0.040 -0.044 0.060 4835 5705 -13166 617
H16 -2.993 -1.931 -2.847 -0.020 -0.005 0.082 -3015 -319 -3413 109
H17 -0.738 -0.843 -3.211 0.016 0.041 0.029 -273 244 -720 8
H18 1.614 -0.703 -2.439 0.007 0.006 -0.037 389 -74 -986 -19
H19 2.835 0.599 -0.826 0.011 -0.002 0.041 -633 -339 134 0
H20 0.256 0.738 0.844 -0.028 0.094 0.026 345 -1130 254 55
H21 1.822 0.196 2.656 -0.025 0.014 0.047 38 -89 -437 11
H22 2.915 2.187 1.087 0.026 -0.048 0.049 -981 -314 -190 10
H23 0.012 2.917 0.130 0.000 -0.047 -0.040 483 28 682 14
H24 1.433 4.158 0.297 0.022 0.038 -0.030 -1138 -2663 1030 79
H25 0.142 2.333 2.617 -0.069 -0.044 0.027 1750 877 -661 89
H26 1.615 3.497 2.786 0.000 -0.028 0.020 117 95 46 1
H27 0.201 -1.633 0.817 0.004 0.033 -0.044 865 -132 1216 27
H28 -2.014 -2.624 1.080 0.016 0.071 -0.096 -3385 -4416 11226 723

Sum of the work: 2827 meV. Energy above the relaxed shape: 2608 meV

CC(C)(C)CC#CF:

atom x y z dx dy dz Fx Fy Fz work
C1 -0.239 -1.462 0.459 0.000 0.000 0.000 20 -4 6 0
C2 0.416 -0.130 0.112 0.000 0.000 0.000 15 -7 -32 0
C3 0.699 -0.064 -1.386 0.000 0.000 0.000 2 -26 -8 0
C4 1.722 0.018 0.886 0.000 0.000 0.000 -16 -9 13 0
C5 -0.506 1.033 0.523 0.000 0.000 0.000 13 -25 26 0
C6 -1.811 1.027 -0.142 0.000 0.000 0.000 -7831 -104 -4002 0
C7 -2.983 1.005 -0.746 -0.106 -0.002 -0.056 15819 218 8067 1065
F8 -4.021 0.992 -1.271 0.000 0.000 0.000 -8079 -92 -4092 0
H9 0.422 -2.289 0.197 0.000 0.000 0.000 10 -7 0 0
H10 -0.451 -1.525 1.528 0.000 0.000 0.000 0 0 4 0
H11 -1.176 -1.590 -0.081 0.000 0.000 0.000 -13 15 -4 0
H12 -0.222 -0.160 -1.961 0.000 0.000 0.000 8 7 19 0
H13 1.371 -0.871 -1.680 0.000 0.000 0.000 -2 3 4 0
H14 1.170 0.883 -1.653 0.000 0.000 0.000 1 8 4 0
H15 2.413 -0.784 0.626 0.000 0.000 0.000 8 -9 -4 0
H16 2.208 0.968 0.659 0.000 0.000 0.000 7 17 -6 0
H17 1.547 -0.025 1.962 0.000 0.000 0.000 -4 2 2 0
H18 -0.662 0.996 1.604 0.000 0.000 0.000 12 -5 11 0
H19 -0.004 1.978 0.308 0.000 0.000 0.000 28 19 -9 0

Sum of the work: 1065 meV. Energy above the relaxed shape: 1068 meV